Geometry, calculated (isolated molecules, Å, at the energy minimum)

36
C13H20BrFS
H 1.3031 3.8776 0.0612
C -0.3720 2.5436 -0.2241
H -0.6387 1.5533 1.7371
C -0.0114 -2.6439 0.2376
H 0.5897 -4.6843 0.0770
C -1.1066 -2.9125 1.2687
C -0.1300 2.9804 -2.5395
H 1.9665 -3.5865 0.0900
C 0.2854 4.2594 -1.7865
H -0.2016 -2.4795 3.1899
C 0.2662 3.9247 -0.2750
C -0.5240 0.5526 -1.4506
H 1.2188 1.7611 -1.4029
H 0.9894 1.4963 1.0643
H -1.3671 -0.2456 0.3871
H -0.3697 -2.6557 -0.7894
H 1.8216 -3.2989 2.4693
H -1.7693 -2.0638 1.4340
H -0.9215 -4.0767 3.1046
H -0.3396 5.1131 -2.0419
Br 0.1934 -0.6924 -2.7579
H -0.2496 4.6807 0.3128
C -0.4029 0.1443 0.0629
H -1.7205 -3.7360 0.8955
F 1.5839 4.6099 -2.1570
H -1.1968 3.0220 -2.7730
C -0.0732 1.4740 0.8110
C 1.0070 -3.8916 2.0560
H 0.4248 2.8857 -3.4696
C 0.1365 1.9040 -1.5072
S 0.8486 -1.0662 0.5190
H -1.4598 2.6523 -0.3199
C 0.9845 -3.7697 0.5232
H 1.1673 -4.9217 2.3685
C -0.3549 -3.3386 2.5398
H -1.5774 0.6287 -1.7151

Structure: F[C@@H]1C[C@@H]2C[C@H](SC3CCCC3)[C@H](Br)[C@H]2C1

25
C7H8N4O4S2
C -0.8841 1.6208 -1.7411
H 0.3576 3.5553 0.2927
H -0.2262 -0.8862 -1.4093
C 0.2050 -2.2707 2.3074
H 1.1034 0.9209 -1.4193
O -0.3734 1.5892 1.3898
S 1.2199 3.1185 -0.6341
H -0.9000 3.4967 -2.7414
O -1.8705 1.0061 -1.4047
H 1.3516 -1.5070 -0.8201
O 2.0148 -2.8563 1.0520
H 0.1316 2.3079 -3.5049
H -1.6478 2.1584 -3.6413
H -0.1709 -2.2772 -0.3591
N -0.2428 -2.5654 3.5496
O 0.6982 -4.4358 1.7632
S -0.9171 -0.2232 3.1138
C 0.3810 1.5323 -0.8761
C 0.3092 -1.3277 -0.5759
C -0.8223 2.4410 -2.9960
N 1.0281 -3.2703 1.6556
N 0.1659 -0.4551 0.5942
C 0.0211 0.9077 0.4650
C -0.0816 -1.0053 1.8403
N -0.8506 -1.5747 4.0997

Structure: CC(=O)[C@@H](S)C(=O)N(C)c1snnc1[N+](=O)[O-]

31
C12H15BrN2O
H -0.8241 -0.6801 3.5832
C 1.3467 1.6280 -2.6211
N 1.9133 1.8655 -3.9611
C -1.1559 -1.4473 2.8863
C -3.3030 -2.0513 1.8328
H -0.4290 -2.2631 2.9248
N 0.0556 -0.8101 0.8280
H -1.6822 -2.8721 0.6476
H -2.5467 -1.5707 -0.1842
H 1.2447 3.7649 -3.0951
H -3.0960 -1.3277 3.8878
H 0.2753 1.6159 -2.5016
C 0.2620 0.0004 -0.2425
H -2.5164 -2.9621 3.6634
C -2.5700 -1.9814 3.1949
H 3.1550 0.5818 -2.0704
H 0.8062 -1.3957 1.1479
C 4.3199 3.6849 -2.0505
Br 5.9199 4.1814 -1.4179
H 2.3517 -0.6752 -0.2376
C -1.2415 -0.9329 1.4515
O -0.6363 0.6867 -0.7133
C 1.9501 2.9535 -2.9750
C 1.6556 -0.0262 -0.7551
H -3.8845 -2.9637 1.7196
C 3.2469 3.3479 -2.4866
C -2.1989 -1.9186 0.7861
H 1.1608 2.0375 -4.6173
H -3.9942 -1.2135 1.7376
C 2.1129 0.6854 -1.7924
H -1.6980 0.0580 1.4302

Structure: O=C(/C=C\[C@@H]1N[C@@H]1C#CBr)NC1CCCC1

19
C5H11NO2
H 2.0409 1.2355 -0.3899
C 1.6269 0.5265 0.3421
H 1.0742 1.0959 1.0888
N 0.7590 -0.4576 -0.2855
H -0.1049 1.0450 -1.5406
H -1.9013 -1.1665 1.0079
H 2.4505 0.0199 0.8409
O -2.6245 0.3915 2.1560
H -2.9172 1.1889 1.6952
O -2.0130 1.7096 -0.0339
H 0.8574 -1.9835 -1.7089
C -0.3804 0.1985 -0.8955
H -0.6893 -0.2730 1.9031
C 1.5015 -1.2221 -1.2732
H -0.9129 -0.5289 -1.5143
H 1.8937 -0.5890 -2.0828
C -1.3772 0.6901 0.1290
C -1.6246 -0.1636 1.3505
H 2.3411 -1.7170 -0.7889

Structure: CN(C)CC(=O)CO